Bond lengths and angles (computed, gas phase, atoms numbered as in the SMILES, hydrogens last)

CC[P@H]c1ccccc1

{"bond": "C1-C2", "length_angstrom": 1.522}
{"bond": "C2-P3", "length_angstrom": 1.852}
{"bond": "P3-C4", "length_angstrom": 1.825}
{"bond": "C4:C5", "length_angstrom": 1.397}
{"bond": "C5:C6", "length_angstrom": 1.391}
{"bond": "C6:C7", "length_angstrom": 1.390}
{"bond": "C7:C8", "length_angstrom": 1.391}
{"bond": "C8:C9", "length_angstrom": 1.389}
{"bond": "C9:C4", "length_angstrom": 1.398}

{"angle": "C1-C2-P3", "value_degrees": 116.3}
{"angle": "C2-P3-C4", "value_degrees": 100.3}
{"angle": "P3-C4-C5", "value_degrees": 123.4}
{"angle": "P3-C4-C9", "value_degrees": 118.1}
{"angle": "C5-C4-C9", "value_degrees": 118.5}
{"angle": "C4-C5-C6", "value_degrees": 120.7}
{"angle": "C5-C6-C7", "value_degrees": 120.2}
{"angle": "C6-C7-C8", "value_degrees": 119.7}
{"angle": "C7-C8-C9", "value_degrees": 120.0}
{"angle": "C8-C9-C4", "value_degrees": 120.8}

CN(C)C[P@H]C(F)F

{"bond": "C1-N2", "length_angstrom": 1.454}
{"bond": "N2-C3", "length_angstrom": 1.454}
{"bond": "N2-C4", "length_angstrom": 1.456}
{"bond": "C4-P5", "length_angstrom": 1.854}
{"bond": "P5-C6", "length_angstrom": 1.861}
{"bond": "C6-F7", "length_angstrom": 1.362}
{"bond": "C6-F8", "length_angstrom": 1.365}

{"angle": "C1-N2-C3", "value_degrees": 109.9}
{"angle": "C1-N2-C4", "value_degrees": 110.5}
{"angle": "C3-N2-C4", "value_degrees": 111.1}
{"angle": "N2-C4-P5", "value_degrees": 109.3}
{"angle": "C4-P5-C6", "value_degrees": 96.4}
{"angle": "P5-C6-F7", "value_degrees": 109.1}
{"angle": "P5-C6-F8", "value_degrees": 113.1}
{"angle": "F7-C6-F8", "value_degrees": 106.7}

CN(C)C[P@H]C(N)=O

{"bond": "C1-N2", "length_angstrom": 1.456}
{"bond": "N2-C3", "length_angstrom": 1.457}
{"bond": "N2-C4", "length_angstrom": 1.461}
{"bond": "C4-P5", "length_angstrom": 1.865}
{"bond": "P5-C6", "length_angstrom": 1.866}
{"bond": "C6-N7", "length_angstrom": 1.353}
{"bond": "C6=O8", "length_angstrom": 1.216}

{"angle": "C1-N2-C3", "value_degrees": 109.9}
{"angle": "C1-N2-C4", "value_degrees": 110.0}
{"angle": "C3-N2-C4", "value_degrees": 111.3}
{"angle": "N2-C4-P5", "value_degrees": 111.4}
{"angle": "C4-P5-C6", "value_degrees": 100.4}
{"angle": "P5-C6-N7", "value_degrees": 115.0}
{"angle": "P5-C6-O8", "value_degrees": 120.5}
{"angle": "N7-C6-O8", "value_degrees": 124.4}

CN(C)C[P@H]CN

{"bond": "C1-N2", "length_angstrom": 1.454}
{"bond": "N2-C3", "length_angstrom": 1.455}
{"bond": "N2-C4", "length_angstrom": 1.460}
{"bond": "C4-P5", "length_angstrom": 1.860}
{"bond": "P5-C6", "length_angstrom": 1.860}
{"bond": "C6-N7", "length_angstrom": 1.460}

{"angle": "C1-N2-C3", "value_degrees": 109.7}
{"angle": "C1-N2-C4", "value_degrees": 110.0}
{"angle": "C3-N2-C4", "value_degrees": 111.0}
{"angle": "N2-C4-P5", "value_degrees": 111.3}
{"angle": "C4-P5-C6", "value_degrees": 98.3}
{"angle": "P5-C6-N7", "value_degrees": 113.2}

CN(C)C[P@H][SiH3]

{"bond": "C1-N2", "length_angstrom": 1.453}
{"bond": "N2-C3", "length_angstrom": 1.453}
{"bond": "N2-C4", "length_angstrom": 1.455}
{"bond": "C4-P5", "length_angstrom": 1.877}
{"bond": "P5-Si6", "length_angstrom": 2.245}

{"angle": "C1-N2-C3", "value_degrees": 110.3}
{"angle": "C1-N2-C4", "value_degrees": 110.7}
{"angle": "C3-N2-C4", "value_degrees": 111.4}
{"angle": "N2-C4-P5", "value_degrees": 109.3}
{"angle": "C4-P5-Si6", "value_degrees": 93.9}